Calculated positions (Å) and forces (eV/Å, ±0.009), distorted molecules. Atoms in the order of the SMILES, hydrogens last

C[C@@H](CCl)CC=O:

Energy above the relaxed shape: 0.552 eV

C1: at (-0.371, 1.249, 1.259); force (0.029, -0.042, 0.093)
C2: at (0.282, 0.191, 0.380); force (-1.238, -0.219, -0.485)
C3: at (0.047, -1.214, 0.914); force (0.049, 0.031, 0.163)
Cl4: at (-1.689, -1.672, 0.897); force (0.017, 0.002, 0.017)
C5: at (-0.288, 0.310, -1.080); force (8.899, 2.344, 0.908)
C6: at (0.629, -0.462, -2.060); force (-1.238, -0.168, 0.048)
O7: at (1.601, -1.125, -1.785); force (-0.140, 0.416, 0.195)
H8: at (-1.456, 1.159, 1.232); force (0.014, 0.003, 0.011)
H9: at (-0.102, 2.248, 0.919); force (-0.003, 0.024, -0.009)
H10: at (-0.051, 1.146, 2.296); force (0.005, 0.020, 0.021)
H11: at (1.368, 0.320, 0.413); force (-0.102, 0.055, -0.409)
H12: at (0.567, -1.957, 0.320); force (-0.001, 0.000, -0.015)
H13: at (0.366, -1.286, 1.950); force (-0.005, -0.043, 0.009)
H14: at (-0.084, 1.387, -1.383); force (-0.664, -1.045, 0.159)
H15: at (-1.217, 0.080, -1.182); force (-5.815, -1.426, -0.593)
H16: at (0.273, -0.405, -3.104); force (0.193, 0.047, -0.115)

Fc1ccc(CO[SiH2][SiH3])cc1:

Energy above the relaxed shape: 6.798 eV

F1: at (1.433, 2.527, 2.636); force (-0.451, 0.203, -0.359)
C2: at (0.844, 1.480, 2.047); force (-5.643, 1.258, 0.158)
C3: at (-0.670, 1.512, 1.771); force (1.750, -1.752, -0.280)
C4: at (-1.454, 0.499, 1.198); force (32.058, 0.403, 8.858)
C5: at (-0.451, -0.620, 0.725); force (-0.331, -0.251, 2.558)
C6: at (-1.083, -1.819, 0.119); force (-1.075, 2.051, -3.311)
O7: at (-0.563, -1.998, -1.302); force (-0.534, -0.524, 2.332)
Si8: at (-0.604, -0.830, -2.456); force (-0.600, -0.542, 0.823)
Si9: at (1.024, 0.788, -2.234); force (-2.840, 1.732, 2.018)
C10: at (0.916, -0.802, 1.156); force (-6.523, 9.342, 1.972)
C11: at (1.517, 0.400, 1.802); force (-5.770, -4.540, -2.361)
H12: at (-1.113, 2.404, 1.951); force (-1.251, 2.731, 0.937)
H13: at (-2.177, 0.430, 0.908); force (-25.291, -1.549, -9.376)
H14: at (-2.210, -1.647, 0.075); force (1.372, -0.689, -0.068)
H15: at (-0.801, -2.643, 0.692); force (0.122, -1.749, 0.344)
H16: at (-0.383, -1.607, -3.665); force (0.071, -0.029, -0.518)
H17: at (-2.004, -0.338, -2.412); force (0.083, 0.387, -0.255)
H18: at (0.799, 1.716, -0.943); force (-0.128, -0.714, -1.513)
H19: at (2.203, 0.251, -1.826); force (2.662, -1.255, 0.143)
H20: at (0.924, 1.532, -3.451); force (0.429, 0.635, -0.768)
H21: at (1.533, -1.470, 0.884); force (3.827, -5.217, -2.065)
H22: at (2.451, 0.419, 1.784); force (8.062, 0.068, 0.731)

COC(CC(C)=O)(C[C@@H]1CO1)OC:

Energy above the relaxed shape: 0.719 eV

C1: at (-2.283, -0.461, 1.815); force (-0.418, -0.735, -2.569)
O2: at (-1.360, -1.049, 0.870); force (-0.113, 0.166, 0.027)
C3: at (-0.135, -0.346, 0.627); force (-0.655, 0.521, 1.977)
C4: at (-0.433, 1.116, 0.200); force (0.635, -1.966, -1.605)
C5: at (0.718, 1.859, -0.408); force (2.974, -0.632, 0.841)
C6: at (0.360, 3.051, -1.224); force (-0.340, -0.682, -0.294)
O7: at (1.907, 1.527, -0.202); force (-2.499, 0.769, -0.590)
C8: at (0.608, -1.223, -0.350); force (2.531, 2.982, -0.423)
C9: at (-0.003, -1.156, -1.688); force (-4.270, -2.992, 1.593)
C10: at (0.696, -1.209, -2.894); force (0.955, -0.195, -2.949)
O11: at (-0.009, -0.016, -2.482); force (0.934, 1.065, -0.119)
O12: at (0.548, -0.178, 1.872); force (-0.091, 0.357, -0.340)
C13: at (1.043, -1.347, 2.490); force (0.298, -0.654, -1.923)
H14: at (-3.017, -1.243, 1.999); force (-0.002, 0.155, 0.023)
H15: at (-2.769, 0.412, 1.364); force (-0.021, -0.137, 0.192)
H16: at (-1.793, -0.203, 2.685); force (1.000, 0.594, 1.881)
H17: at (-0.800, 1.662, 1.012); force (-0.426, 0.780, 1.473)
H18: at (-1.228, 1.078, -0.533); force (-0.268, 0.045, -0.271)
H19: at (-0.063, 2.674, -2.157); force (-0.040, 0.098, -0.026)
H20: at (1.215, 3.647, -1.431); force (0.649, 0.423, -0.117)
H21: at (-0.399, 3.621, -0.720); force (-0.396, 0.360, 0.185)
H22: at (1.655, -0.766, -0.474); force (-1.295, -0.639, 0.490)
H23: at (0.726, -2.202, 0.039); force (-0.251, -0.982, 0.080)
H24: at (-1.026, -1.665, -1.705); force (1.268, 0.635, 0.081)
H25: at (0.244, -1.646, -3.803); force (0.392, 0.058, 0.727)
H26: at (1.784, -1.178, -2.881); force (-0.196, 0.307, -0.033)
H27: at (0.280, -2.125, 2.438); force (0.018, -0.117, 0.347)
H28: at (1.936, -1.723, 1.919); force (-0.551, 0.304, 0.752)
H29: at (1.298, -1.098, 3.494); force (0.178, 0.109, 0.590)